# Enthalpies of homolysis, calculated (gas phase, 298.15 K, some bonds left out, ±0.5 kcal/mol)

## O=C(O)CCC(=O)Cl

bond,radicals formed,enthalpy of homolysis (kcal/mol)
C-C,[CH2]C(=O)O + [CH2]C(=O)Cl,82.5
C-Cl,O=[C]CCC(=O)O + chlorine atom ([Cl]),84.9
C-C,[CH2]CC(=O)O + O=[C]Cl,87.4
C-C,O=[C]O + [CH2]CC(=O)Cl,93.4
C-H,O=C(Cl)[CH]CC(=O)O + hydrogen atom ([H]),94.6
C-H,O=C(O)[CH]CC(=O)Cl + hydrogen atom ([H]),96.1
C-O,O=[C]CCC(=O)Cl + hydroxyl radical ([OH]),110.5
O-H,[O]C(=O)CCC(=O)Cl + hydrogen atom ([H]),111.2

## O=CCCC(=O)B(O)O

bond,radicals formed,enthalpy of homolysis (kcal/mol)
C-C,[CH2]C=O + [CH2]C(=O)B(O)O,74.3
C-C,[CH2]CC=O + O=[C]B(O)O,79.1
C-C,formyl radical ([CH]=O) + [CH2]CC(=O)B(O)O,82.6
C-H,O=[C]CCC(=O)B(O)O + hydrogen atom ([H]),88.1
C-H,O=C[CH]CC(=O)B(O)O + hydrogen atom ([H]),89.1
C-H,O=CC[CH]C(=O)B(O)O + hydrogen atom ([H]),89.4
C-B,O=[C]CCC=O + O[B]O,91.4
O-H,[O]B(O)C(=O)CCC=O + hydrogen atom ([H]),106.7
B-O,O=CCCC(=O)[B]O + hydroxyl radical ([OH]),146.5

## O=CCCC(=O)Br

bond,radicals formed,enthalpy of homolysis (kcal/mol)
C-Br,O=[C]CCC=O + bromine atom ([Br]),69.9
C-C,[CH2]C=O + [CH2]C(=O)Br,79.2
C-C,formyl radical ([CH]=O) + [CH2]CC(=O)Br,84.2
C-H,O=[C]CCC(=O)Br + hydrogen atom ([H]),90.5
C-H,O=C[CH]CC(=O)Br + hydrogen atom ([H]),92.8
C-H,O=CC[CH]C(=O)Br + hydrogen atom ([H]),94.3

## O=CCCC(=O)C(F)F

bond,radicals formed,enthalpy of homolysis (kcal/mol)
C-C,[CH2]C=O + [CH2]C(=O)C(F)F,77.1
C-C,O=[C]CCC=O + F[CH]F,82.8
C-C,formyl radical ([CH]=O) + [CH2]CC(=O)C(F)F,84.0
C-C,[CH2]CC=O + O=[C]C(F)F,87.8
C-H,O=[C]CCC(=O)C(F)F + hydrogen atom ([H]),89.9
C-H,O=C[CH]CC(=O)C(F)F + hydrogen atom ([H]),92.2
C-H,O=CC[CH]C(=O)C(F)F + hydrogen atom ([H]),92.3
C-H,O=CCCC(=O)[C](F)F + hydrogen atom ([H]),93.6
C-F,O=CCCC(=O)[CH]F + fluorine atom ([F]),107.4